# Conformers, calculated (gas phase, atoms numbered as in the SMILES, hydrogens last, ±0.1 kcal/mol)

## N#C[C@@H]1CC[C@H](N)C1

conformer  shape              relative energy (kcal/mol)
1          C5-C6-N7-H15 69°   0.00
2          C5-C6-N7-H15 177°  0.60
3          C5-C6-N7-H15 64°   0.70
4          C5-C6-N7-H15 -63°  0.73
5          C5-C6-N7-H15 -64°  1.07

## C=C[C@@H](OC(=O)CC(=O)O)c1cccs1

conformer  shape                                                                                                                      relative energy (kcal/mol)
1          C1-C2-C3-O4 113°; C2-C3-O4-C5 -86°; C3-O4-C5-O6 -3°; O4-C5-C7-C8 -178°; C5-C7-C8-O9 178°; hydrogen bond O10-H···O6 1.74 Å  0.00
2          C1-C2-C3-O4 122°; C2-C3-O4-C5 -154°; C3-O4-C5-O6 2°; O4-C5-C7-C8 -45°; C5-C7-C8-O9 123°                                    0.69
3          C1-C2-C3-O4 122°; C2-C3-O4-C5 -157°; C3-O4-C5-O6 7°; O4-C5-C7-C8 80°; C5-C7-C8-O9 4°                                       0.70
4          C1-C2-C3-O4 112°; C2-C3-O4-C5 -88°; C3-O4-C5-O6 1°; O4-C5-C7-C8 78°; C5-C7-C8-O9 7°                                        0.96

## C=Cc1ccc(C(=O)OC)cc1N

conformer  shape                                                                          relative energy (kcal/mol)
1          C1-C2-C3-C4 36°; C5-C6-C7-O8 -177°; C6-C7-O9-C10 -180°; C11-C12-N13-H23 -145°  0.00
2          C1-C2-C3-C4 36°; C5-C6-C7-O8 1°; C6-C7-O9-C10 -180°; C11-C12-N13-H23 -17°      0.24
3          C1-C2-C3-C4 36°; C5-C6-C7-O8 -179°; C6-C7-O9-C10 -180°; C11-C12-N13-H23 27°    0.96
4          C1-C2-C3-C4 36°; C5-C6-C7-O8 2°; C6-C7-O9-C10 180°; C11-C12-N13-H23 162°       1.19

## OCc1cc(C(F)(F)F)ccn1

conformer  shape                                                                                   relative energy (kcal/mol)
1          H13-O1-C2-C3 -3°; O1-C2-C3-C4 -178°; C4-C5-C6-F7 151°; hydrogen bond O1-H···N12 1.99 Å  0.00
2          H13-O1-C2-C3 -178°; O1-C2-C3-C4 1°; C4-C5-C6-F7 130°                                    1.39

## C#Cc1cc(C(=O)OC/C=N/O)ccc1C

conformer  shape                                                                                            relative energy (kcal/mol)
1          C4-C5-C6-O7 179°; C5-C6-O8-C9 179°; C6-O8-C9-C10 77°; O8-C9-C10-N11 116°; C10-N11-O12-H22 179°   0.00
2          C4-C5-C6-O7 0°; C5-C6-O8-C9 179°; C6-O8-C9-C10 78°; O8-C9-C10-N11 115°; C10-N11-O12-H22 180°     0.09
3          C4-C5-C6-O7 -3°; C5-C6-O8-C9 179°; C6-O8-C9-C10 170°; O8-C9-C10-N11 121°; C10-N11-O12-H22 180°   0.54
4          C4-C5-C6-O7 179°; C5-C6-O8-C9 178°; C6-O8-C9-C10 -85°; O8-C9-C10-N11 130°; C10-N11-O12-H22 178°  1.41

## C#Cc1cc(C(=O)OC/C=N\O)ccc1C

conformer  shape                                                                                             relative energy (kcal/mol)
1          C4-C5-C6-O7 -178°; C5-C6-O8-C9 179°; C6-O8-C9-C10 76°; O8-C9-C10-N11 171°; C10-N11-O12-H22 -180°  0.00
2          C4-C5-C6-O7 1°; C5-C6-O8-C9 179°; C6-O8-C9-C10 76°; O8-C9-C10-N11 168°; C10-N11-O12-H22 180°      0.12
3          C4-C5-C6-O7 2°; C5-C6-O8-C9 179°; C6-O8-C9-C10 76°; O8-C9-C10-N11 100°; C10-N11-O12-H22 180°      1.24